Conformers of CC(=O)N/C=C/[C@@H](C=O)c1ccc(F)cc1 (computed, gas phase, atoms numbered as in the SMILES, hydrogens last, machine-learned potential, ±0.004 eV)

conformer: shape, ΔE (eV)
1: C1-C2-N4-C5 177°; C2-N4-C5-C6 -179°; C5-C6-C7-C8 -139°; C6-C7-C8-O9 0°; C6-C7-C10-C11 110°, 0.000
2: C1-C2-N4-C5 179°; C2-N4-C5-C6 -179°; C5-C6-C7-C8 124°; C6-C7-C8-O9 13°; C6-C7-C10-C11 106°, 0.012
3: C1-C2-N4-C5 -177°; C2-N4-C5-C6 180°; C5-C6-C7-C8 124°; C6-C7-C8-O9 12°; C6-C7-C10-C11 -73°, 0.012
4: C1-C2-N4-C5 -176°; C2-N4-C5-C6 -178°; C5-C6-C7-C8 117°; C6-C7-C8-O9 -125°; C6-C7-C10-C11 13°, 0.038
5: C1-C2-N4-C5 -180°; C2-N4-C5-C6 -178°; C5-C6-C7-C8 107°; C6-C7-C8-O9 112°; C6-C7-C10-C11 -65°, 0.042